Reaction enthalpies from bond strengths, computed (isolated molecules, 298.15 K, bond dissociation enthalpies in kJ/mol, from a machine-learned potential, ±2 kJ/mol)

CS(=O)(=O)c1nc(CO)c[nH]1 + hydrogen chloride (Cl) → CS(=O)(=O)c1nc(C(O)Cl)c[nH]1 + hydrogen ([H][H])
Broken: C-H in CS(=O)(=O)c1nc(CO)c[nH]1 349.8, Cl-H in hydrogen chloride (Cl) 431.1
Formed: C-Cl in CS(=O)(=O)c1nc(C(O)Cl)c[nH]1 298.7, H-H in hydrogen ([H][H]) 435.4
ΔH = 780.9 - 734.1 = 46.8 kJ/mol